# Computed bond dissociation enthalpy by substituent (isolated molecules, 298.15 K, ±2 kJ/mol)

substituent,molecule,product,bond dissociation enthalpy (kJ/mol)
trimethylsilyl,CN(C[Si](C)(C)C)C(=O)CS,C[N]C[Si](C)(C)C + O=[C]CS,369.9
tert-butyl,CN(CC(C)(C)C)C(=O)CS,C[N]CC(C)(C)C + O=[C]CS,376.6
isopropyl,CC(C)CN(C)C(=O)CS,C[N]CC(C)C + O=[C]CS,377.6
hydroxymethyl,CN(CCO)C(=O)CS,C[N]CCO + O=[C]CS,377.8
carbamoyl,CN(CC(N)=O)C(=O)CS,C[N]CC(N)=O + O=[C]CS,378.2
aminomethyl,CN(CCN)C(=O)CS,C[N]CCN + O=[C]CS,378.2
carboxy,CN(CC(=O)O)C(=O)CS,C[N]CC(=O)O + O=[C]CS,378.4
amino,CN(CN)C(=O)CS,C[N]CN + O=[C]CS,378.5
H,CN(C)C(=O)CS,C[N]C + O=[C]CS,378.7
methyl,CCN(C)C(=O)CS,CC[N]C + O=[C]CS,378.9
ethyl,CCCN(C)C(=O)CS,CCC[N]C + O=[C]CS,379.2
trifluoromethyl,CN(CC(F)(F)F)C(=O)CS,C[N]CC(F)(F)F + O=[C]CS,379.3
cyano,CN(CC#N)C(=O)CS,C[N]CC#N + O=[C]CS,380.1
cyclopropyl,CN(CC1CC1)C(=O)CS,C[N]CC1CC1 + O=[C]CS,380.4
propargyl,C#CCCN(C)C(=O)CS,C#CCC[N]C + O=[C]CS,380.5
2-hydroxyethyl,CN(CCCO)C(=O)CS,C[N]CCCO + O=[C]CS,381.6
formyl,CN(CC=O)C(=O)CS,C[N]CC=O + O=[C]CS,382.3
methylthio,CSCN(C)C(=O)CS,C[N]CSC + O=[C]CS,382.8
ethynyl,C#CCN(C)C(=O)CS,C#CC[N]C + O=[C]CS,382.9
vinyl,C=CCN(C)C(=O)CS,C=CC[N]C + O=[C]CS,383.1
dimethylamino,CN(C)CN(C)C(=O)CS,C[N]CN(C)C + O=[C]CS,383.4
acetyl,CC(=O)CN(C)C(=O)CS,C[N]CC(C)=O + O=[C]CS,383.8
acetoxy,CC(=O)OCN(C)C(=O)CS,C[N]COC(C)=O + O=[C]CS,384.0
mercapto,CN(CS)C(=O)CS,C[N]CS + O=[C]CS,384.5
phenyl,CN(Cc1ccccc1)C(=O)CS,C[N]Cc1ccccc1 + O=[C]CS,384.6
methoxy,COCN(C)C(=O)CS,C[N]COC + O=[C]CS,384.6
fluoro,CN(CF)C(=O)CS,C[N]CF + O=[C]CS,384.7
chloro,CN(CCl)C(=O)CS,C[N]CCl + O=[C]CS,385.8
4-methoxyphenyl,COc1ccc(CN(C)C(=O)CS)cc1,C[N]Cc1ccc(OC)cc1 + O=[C]CS,386.1
methylsulfonyl,CN(CS(C)(=O)=O)C(=O)CS,C[N]CS(C)(=O)=O + O=[C]CS,386.1
2-furyl,CN(Cc1ccco1)C(=O)CS,C[N]Cc1ccco1 + O=[C]CS,386.3
bromo,CN(CBr)C(=O)CS,C[N]CBr + O=[C]CS,386.9
benzyl,CN(CCc1ccccc1)C(=O)CS,C[N]CCc1ccccc1 + O=[C]CS,387.2
hydroxy,CN(CO)C(=O)CS,C[N]CO + O=[C]CS,388.4
4-aminophenyl,CN(Cc1ccc(N)cc1)C(=O)CS,C[N]Cc1ccc(N)cc1 + O=[C]CS,388.4
acetamido,CC(=O)NCN(C)C(=O)CS,C[N]CNC(C)=O + O=[C]CS,390.7
methoxycarbonyl,COC(=O)CN(C)C(=O)CS,C[N]CC(=O)OC + O=[C]CS,390.7
nitro,CN(C[N+](=O)[O-])C(=O)CS,C[N]C[N+](=O)[O-] + O=[C]CS,394.2

substituent,molecule,product,bond dissociation enthalpy (kJ/mol)
aminomethyl,NCCNC(=O)OCc1ccccc1,NCCN[C]=O + [O]Cc1ccccc1,414.2
carboxy,O=C(O)CNC(=O)OCc1ccccc1,O=[C]NCC(=O)O + [O]Cc1ccccc1,415.2
H,CNC(=O)OCc1ccccc1,CN[C]=O + [O]Cc1ccccc1,415.6
ethynyl,C#CCNC(=O)OCc1ccccc1,C#CCN[C]=O + [O]Cc1ccccc1,416.0
ethyl,CCCNC(=O)OCc1ccccc1,CCCN[C]=O + [O]Cc1ccccc1,416.1
cyclopropyl,O=C(NCC1CC1)OCc1ccccc1,O=[C]NCC1CC1 + [O]Cc1ccccc1,416.3
methyl,CCNC(=O)OCc1ccccc1,CCN[C]=O + [O]Cc1ccccc1,416.4
dimethylamino,CN(C)CNC(=O)OCc1ccccc1,CN(C)CN[C]=O + [O]Cc1ccccc1,416.6
isopropyl,CC(C)CNC(=O)OCc1ccccc1,CC(C)CN[C]=O + [O]Cc1ccccc1,416.9
acetyl,CC(=O)CNC(=O)OCc1ccccc1,CC(=O)CN[C]=O + [O]Cc1ccccc1,416.9
methoxycarbonyl,COC(=O)CNC(=O)OCc1ccccc1,COC(=O)CN[C]=O + [O]Cc1ccccc1,417.1
amino,NCNC(=O)OCc1ccccc1,NCN[C]=O + [O]Cc1ccccc1,417.4
vinyl,C=CCNC(=O)OCc1ccccc1,C=CCN[C]=O + [O]Cc1ccccc1,417.5
tert-butyl,CC(C)(C)CNC(=O)OCc1ccccc1,CC(C)(C)CN[C]=O + [O]Cc1ccccc1,417.7
formyl,O=CCNC(=O)OCc1ccccc1,O=[C]NCC=O + [O]Cc1ccccc1,418.0
phenyl,O=C(NCc1ccccc1)OCc1ccccc1,O=[C]NCc1ccccc1 + [O]Cc1ccccc1,418.6
hydroxymethyl,O=C(NCCO)OCc1ccccc1,O=[C]NCCO + [O]Cc1ccccc1,418.9
methoxy,COCNC(=O)OCc1ccccc1,COCN[C]=O + [O]Cc1ccccc1,419.3
acetamido,CC(=O)NCNC(=O)OCc1ccccc1,CC(=O)NCN[C]=O + [O]Cc1ccccc1,419.8
carbamoyl,NC(=O)CNC(=O)OCc1ccccc1,NC(=O)CN[C]=O + [O]Cc1ccccc1,419.9
methylthio,CSCNC(=O)OCc1ccccc1,CSCN[C]=O + [O]Cc1ccccc1,420.2
bromo,O=C(NCBr)OCc1ccccc1,O=[C]NCBr + [O]Cc1ccccc1,420.6
acetoxy,CC(=O)OCNC(=O)OCc1ccccc1,CC(=O)OCN[C]=O + [O]Cc1ccccc1,420.8
mercapto,O=C(NCS)OCc1ccccc1,O=[C]NCS + [O]Cc1ccccc1,421.7
trifluoromethyl,O=C(NCC(F)(F)F)OCc1ccccc1,O=[C]NCC(F)(F)F + [O]Cc1ccccc1,421.9
fluoro,O=C(NCF)OCc1ccccc1,O=[C]NCF + [O]Cc1ccccc1,422.3
cyano,N#CCNC(=O)OCc1ccccc1,N#CCN[C]=O + [O]Cc1ccccc1,422.4
hydroxy,O=C(NCO)OCc1ccccc1,O=[C]NCO + [O]Cc1ccccc1,422.4
chloro,O=C(NCCl)OCc1ccccc1,O=[C]NCCl + [O]Cc1ccccc1,423.9
methylsulfonyl,CS(=O)(=O)CNC(=O)OCc1ccccc1,CS(=O)(=O)CN[C]=O + [O]Cc1ccccc1,428.2
nitro,O=C(NC[N+](=O)[O-])OCc1ccccc1,O=[C]NC[N+](=O)[O-] + [O]Cc1ccccc1,429.6

substituent,molecule,product,bond dissociation enthalpy (kJ/mol)
dihydroxyboryl,CN(C)BCB(O)O,CN(C)[B]CB(O)O + [H],439.9
benzyl,CN(C)BCCc1ccccc1,CN(C)[B]CCc1ccccc1 + [H],439.9
H,CBN(C)C,C[B]N(C)C + [H],441.0
trifluoromethoxy,CN(C)BCOC(F)(F)F,CN(C)[B]COC(F)(F)F + [H],441.2
4-methylphenyl,Cc1ccc(CBN(C)C)cc1,Cc1ccc(C[B]N(C)C)cc1 + [H],441.4
acetoxy,CC(=O)OCBN(C)C,CC(=O)OC[B]N(C)C + [H],443.6
nitro,CN(C)BC[N+](=O)[O-],CN(C)[B]C[N+](=O)[O-] + [H],447.0